Conformers, computed (isolated molecules, atoms numbered as in the SMILES, hydrogens last, ±0.1 kcal/mol)

O=C(O)CC/C=C/CCO

conformer: shape | energy above the lowest (kcal/mol)
1: O1-C2-O3-H11 0°; O1-C2-C4-C5 10°; C2-C4-C5-C6 62°; C4-C5-C6-C7 -121°; C6-C7-C8-C9 -109°; hydrogen bond O10-H···O1 2.17 Å | 0.00
2: O1-C2-O3-H11 -1°; O1-C2-C4-C5 -14°; C2-C4-C5-C6 -63°; C4-C5-C6-C7 -10°; C6-C7-C8-C9 -105° | 0.96
3: O1-C2-O3-H11 -1°; O1-C2-C4-C5 -11°; C2-C4-C5-C6 -67°; C4-C5-C6-C7 -112°; C6-C7-C8-C9 109° | 1.43
4: O1-C2-O3-H11 -1°; O1-C2-C4-C5 -11°; C2-C4-C5-C6 -67°; C4-C5-C6-C7 -114°; C6-C7-C8-C9 -119° | 2.63
5: O1-C2-O3-H11 -1°; O1-C2-C4-C5 -9°; C2-C4-C5-C6 -67°; C4-C5-C6-C7 -114°; C6-C7-C8-C9 116° | 2.74

O=C(O)CC/C=C\CCO

1: O1-C2-O3-H11 2°; O1-C2-C4-C5 138°; C2-C4-C5-C6 -56°; C4-C5-C6-C7 147°; C6-C7-C8-C9 -102° | 0.00
2: O1-C2-O3-H11 1°; O1-C2-C4-C5 27°; C2-C4-C5-C6 71°; C4-C5-C6-C7 -118°; C6-C7-C8-C9 117° | 0.57
3: O1-C2-O3-H11 -1°; O1-C2-C4-C5 -8°; C2-C4-C5-C6 -67°; C4-C5-C6-C7 -100°; C6-C7-C8-C9 106° | 0.57
4: O1-C2-O3-H11 1°; O1-C2-C4-C5 -79°; C2-C4-C5-C6 65°; C4-C5-C6-C7 -118°; C6-C7-C8-C9 74°; hydrogen bond O10-H···O1 2.17 Å | 0.70
5: O1-C2-O3-H11 -176°; O1-C2-C4-C5 84°; C2-C4-C5-C6 53°; C4-C5-C6-C7 76°; C6-C7-C8-C9 -117°; hydrogen bond O3-H···O10 1.88 Å | 0.73

O=C(O)CC/C=C/CO

1: O1-C2-O3-H10 0°; O1-C2-C4-C5 -8°; C2-C4-C5-C6 -67°; C4-C5-C6-C7 -115°; C6-C7-C8-O9 120° | 0.00
2: O1-C2-O3-H10 -1°; O1-C2-C4-C5 -9°; C2-C4-C5-C6 -67°; C4-C5-C6-C7 -116°; C6-C7-C8-O9 -119° | 0.06
3: O1-C2-O3-H10 1°; O1-C2-C4-C5 27°; C2-C4-C5-C6 69°; C4-C5-C6-C7 5°; C6-C7-C8-O9 119° | 0.37
4: O1-C2-O3-H10 1°; O1-C2-C4-C5 25°; C2-C4-C5-C6 70°; C4-C5-C6-C7 -114°; C6-C7-C8-O9 -120° | 0.40
5: O1-C2-O3-H10 0°; O1-C2-C4-C5 3°; C2-C4-C5-C6 -177°; C4-C5-C6-C7 -118°; C6-C7-C8-O9 -119° | 0.42

O=C(O)CC/C=C\CO

1: O1-C2-O3-H10 0°; O1-C2-C4-C5 -16°; C2-C4-C5-C6 -69°; C4-C5-C6-C7 115°; C6-C7-C8-O9 -107°; hydrogen bond O9-H···O1 2.04 Å | 0.00
2: O1-C2-O3-H10 -2°; O1-C2-C4-C5 97°; C2-C4-C5-C6 -68°; C4-C5-C6-C7 94°; C6-C7-C8-O9 -115°; hydrogen bond O9-H···O1 2.08 Å | 1.55
3: O1-C2-O3-H10 1°; O1-C2-C4-C5 23°; C2-C4-C5-C6 71°; C4-C5-C6-C7 -109°; C6-C7-C8-O9 -126° | 2.61
4: O1-C2-O3-H10 -1°; O1-C2-C4-C5 -24°; C2-C4-C5-C6 -70°; C4-C5-C6-C7 108°; C6-C7-C8-O9 135° | 3.20
5: O1-C2-O3-H10 0°; O1-C2-C4-C5 6°; C2-C4-C5-C6 -175°; C4-C5-C6-C7 -123°; C6-C7-C8-O9 123° | 3.53

O=C/C=C/CBr

1: O1-C2-C3-C4 179°; C3-C4-C5-Br6 -117° | 0.00
2: O1-C2-C3-C4 -179°; C3-C4-C5-Br6 0° | 0.99
3: O1-C2-C3-C4 2°; C3-C4-C5-Br6 -114° | 1.96

O=C/C=C/CC1CC1

1: O1-C2-C3-C4 -180°; C3-C4-C5-C6 -4°; C4-C5-C6-C7 154° | 0.00
2: O1-C2-C3-C4 -180°; C3-C4-C5-C6 -120°; C4-C5-C6-C7 -153° | 0.12
3: O1-C2-C3-C4 180°; C3-C4-C5-C6 -118°; C4-C5-C6-C7 152° | 0.40
4: O1-C2-C3-C4 -180°; C3-C4-C5-C6 -115°; C4-C5-C6-C7 -32° | 1.35
5: O1-C2-C3-C4 0°; C3-C4-C5-C6 4°; C4-C5-C6-C7 -84° | 2.11